Reaction thermochemistry, calculated (gas phase, 298.15 K, machine-learned potential, ±0.03 eV)

reaction	type	ΔH (eV)	Gibbs energy of reaction (eV)
CCNC(=O)OC(Cl)Br + hydrogen chloride (Cl) -> CCNC(=O)OCBr + chlorine (ClCl)	reverse of the chlorination of a saturated carbon	1.168	1.146
O=C(O)CC=CC(F)(F)F + water (O) -> O=CCC=CC(F)(F)F + hydrogen peroxide (OO)	reverse of the oxidation of the C(=O)-H group with hydrogen peroxide	3.844	3.782